## Conformers (computed, gas phase, atoms numbered as in the SMILES, hydrogens last, ±0.4 kJ/mol)

### Nc1nc(C(=O)O)cs1

conformer,shape,ΔE (kJ/mol)
1,H10-N1-C2-N3 18°; N3-C4-C5-O6 -179°; C4-C5-O7-H12 0°; hydrogen bond O7-H···N3 2.07 Å,0.00
2,H10-N1-C2-N3 -17°; N3-C4-C5-O6 179°; C4-C5-O7-H12 -180°,7.13
3,H10-N1-C2-N3 17°; N3-C4-C5-O6 0°; C4-C5-O7-H12 -180°,8.69

### [C-]#[N+]CCO

conformer,shape,ΔE (kJ/mol)
1,N2-C3-C4-O5 -63°; C3-C4-O5-H10 66°,0.00
2,N2-C3-C4-O5 -180°; C3-C4-O5-H10 -179°,5.57
3,N2-C3-C4-O5 69°; C3-C4-O5-H10 -166°,7.78

### C=C(/C=C/F)C(N)=O

conformer,shape,ΔE (kJ/mol)
1,C1-C2-C3-C4 175°; C1-C2-C6-N7 35°; C2-C6-N7-H13 174°,0.00
2,C1-C2-C3-C4 49°; C1-C2-C6-N7 -168°; C2-C6-N7-H13 16°,5.87
3,C1-C2-C3-C4 163°; C1-C2-C6-N7 148°; C2-C6-N7-H13 -168°,6.74
4,C1-C2-C3-C4 -38°; C1-C2-C6-N7 32°; C2-C6-N7-H13 21°,7.98
5,C1-C2-C3-C4 34°; C1-C2-C6-N7 21°; C2-C6-N7-H13 23°,10.00